**Conformers of CC(=O)Nc1c(C)cc(N(C)C)cc1C(F)F, computed (gas phase, atoms numbered as in the SMILES, hydrogens last, ±0.1 kcal/mol)**

conformer,shape,ΔE (kcal/mol)
1,C1-C2-N4-C5 179°; C2-N4-C5-C6 -121°; C8-C9-N10-C11 164°; C13-C14-C15-F16 -8°,0.00
2,C1-C2-N4-C5 176°; C2-N4-C5-C6 -117°; C8-C9-N10-C11 164°; C13-C14-C15-F16 -4°,0.07
3,C1-C2-N4-C5 14°; C2-N4-C5-C6 82°; C8-C9-N10-C11 166°; C13-C14-C15-F16 30°,0.46
4,C1-C2-N4-C5 -1°; C2-N4-C5-C6 73°; C8-C9-N10-C11 15°; C13-C14-C15-F16 -8°,0.83